Proton affinities, computed (gas phase, 298.15 K, ±0.5 kcal/mol)

**CC(C)(C)CNS(=O)(=O)CN**

| ion formed | atom | proton affinity (kcal/mol) |
| --- | --- | --- |
| CC(C)(C)CNS(=O)(=O)C[NH3+] | N | 211.0 |
| CC(C)(C)CNS(=O)(=[OH+])CN | O | 200.7 |

**CCOC1COC2CCCCC2C1**

| ion formed | atom | proton affinity (kcal/mol) |
| --- | --- | --- |
| CC[OH+]C1COC2CCCCC2C1 | O | 207.0 |
| CCOC1C[OH+]C2CCCCC2C1 | O | 203.9 |